Calculated reaction energies (gas phase, 298.15 K, machine-learned potential, ±0.7 kcal/mol)

reaction	heat of reaction (kcal/mol)	ΔG (kcal/mol)
CP(C)CCC(Br)c1ccco1 + N (ammonia) -> CP(C)CCC(N)c1ccco1 + Br (hydrogen bromide)	4.2	4.9
CS(=O)(=O)C(Br)CCC(=O)O + Cl (hydrogen chloride) -> CS(=O)(=O)C(Cl)CCC(=O)O + Br (hydrogen bromide)	2.0	1.8
CS(=O)(=O)C(Br)CC[N+](=O)[O-] + C (methane) -> CC(Br)S(C)(=O)=O + CC[N+](=O)[O-]	1.2	-2.0